Conformers (calculated, isolated molecules, atoms numbered as in the SMILES, hydrogens last, ±0.1 kcal/mol):

**Cc1ccc(/C=C\[C@H]2C[C@@H]2CC(=O)O)cc1**

| conformer | shape | ΔE (kcal/mol) |
| --- | --- | --- |
| 1 | C4-C5-C6-C7 43°; C6-C7-C8-C9 158°; C9-C10-C11-C12 -155°; C10-C11-C12-O13 2°; C11-C12-O14-H30 -180° | 0.00 |
| 2 | C4-C5-C6-C7 -39°; C6-C7-C8-C9 -130°; C9-C10-C11-C12 -157°; C10-C11-C12-O13 118°; C11-C12-O14-H30 172° | 1.21 |
| 3 | C4-C5-C6-C7 -37°; C6-C7-C8-C9 -134°; C9-C10-C11-C12 -155°; C10-C11-C12-O13 120°; C11-C12-O14-H30 173° | 1.36 |
| 4 | C4-C5-C6-C7 -146°; C6-C7-C8-C9 159°; C9-C10-C11-C12 -52°; C10-C11-C12-O13 -96°; C11-C12-O14-H30 -179° | 1.66 |
| 5 | C4-C5-C6-C7 146°; C6-C7-C8-C9 -123°; C9-C10-C11-C12 -44°; C10-C11-C12-O13 -80°; C11-C12-O14-H30 -179° | 2.11 |

**CC(=O)Nc1sccc1/N=C\c1ccccc1S(C)(=O)=O**

| conformer | shape | ΔE (kcal/mol) |
| --- | --- | --- |
| 1 | C1-C2-N4-C5 178°; C2-N4-C5-S6 9°; C8-C9-N10-C11 -127°; N10-C11-C12-C13 50°; C16-C17-S18-C19 101°; hydrogen bond N4-H···O21 2.08 Å | 0.00 |
| 2 | C1-C2-N4-C5 180°; C2-N4-C5-S6 -1°; C8-C9-N10-C11 14°; N10-C11-C12-C13 69°; C16-C17-S18-C19 -108° | 1.45 |
| 3 | C1-C2-N4-C5 -177°; C2-N4-C5-S6 1°; C8-C9-N10-C11 -31°; N10-C11-C12-C13 -51°; C16-C17-S18-C19 -97° | 3.48 |

**CC#Cc1cc([C@H](NN)N(C)c2nnnn2C)ncc1OC**

| conformer | shape | ΔE (kcal/mol) |
| --- | --- | --- |
| 1 | C5-C6-C7-N8 -153°; C6-C7-N8-N9 64°; C7-N8-N9-H29 156°; C6-C7-N10-C11 -167°; C7-N10-C12-N13 -84° | 0.00 |
| 2 | C5-C6-C7-N8 -131°; C6-C7-N8-N9 -176°; C7-N8-N9-H29 34°; C6-C7-N10-C11 78°; C7-N10-C12-N13 -120° | 1.04 |
| 3 | C5-C6-C7-N8 -142°; C6-C7-N8-N9 177°; C7-N8-N9-H29 -154°; C6-C7-N10-C11 67°; C7-N10-C12-N13 -122° | 2.69 |
| 4 | C5-C6-C7-N8 -140°; C6-C7-N8-N9 -170°; C7-N8-N9-H29 51°; C6-C7-N10-C11 -149°; C7-N10-C12-N13 85° | 3.05 |

**COc1ccc2nc(C)c(/C=C/S(N)(=O)=O)cc2c1F**

| conformer | shape | ΔE (kcal/mol) |
| --- | --- | --- |
| 1 | C1-O2-C3-C4 1°; C8-C10-C11-C12 155°; C11-C12-S13-N14 -116°; C12-S13-N14-H31 107° | 0.00 |
| 2 | C1-O2-C3-C4 0°; C8-C10-C11-C12 -155°; C11-C12-S13-N14 -122°; C12-S13-N14-H31 -125° | 0.03 |
| 3 | C1-O2-C3-C4 -154°; C8-C10-C11-C12 -155°; C11-C12-S13-N14 -122°; C12-S13-N14-H31 -128° | 0.64 |
| 4 | C1-O2-C3-C4 -155°; C8-C10-C11-C12 153°; C11-C12-S13-N14 -119°; C12-S13-N14-H31 106° | 0.67 |

**COc1ccc2nc(C)c(/C=C\S(N)(=O)=O)cc2c1F**

| conformer | shape | ΔE (kcal/mol) |
| --- | --- | --- |
| 1 | C1-O2-C3-C4 0°; C8-C10-C11-C12 -135°; C11-C12-S13-N14 151°; C12-S13-N14-H31 122° | 0.00 |
| 2 | C1-O2-C3-C4 179°; C8-C10-C11-C12 123°; C11-C12-S13-N14 -42°; C12-S13-N14-H31 -118° | 0.04 |
| 3 | C1-O2-C3-C4 0°; C8-C10-C11-C12 -105°; C11-C12-S13-N14 -80°; C12-S13-N14-H31 -120° | 0.05 |
| 4 | C1-O2-C3-C4 -1°; C8-C10-C11-C12 -97°; C11-C12-S13-N14 -73°; C12-S13-N14-H31 68° | 0.26 |

**[N-]=[N+]=C[C@H]1C[C@H]([N+](=O)[O-])CO1**

| conformer | shape | ΔE (kcal/mol) |
| --- | --- | --- |
| 1 | N2-C3-C4-C5 148°; C5-C6-N7-O8 -41° | 0.00 |
| 2 | N2-C3-C4-C5 -41°; C5-C6-N7-O8 -38° | 0.04 |
| 3 | N2-C3-C4-C5 -37°; C5-C6-N7-O8 -6° | 0.69 |
| 4 | N2-C3-C4-C5 151°; C5-C6-N7-O8 -8° | 0.78 |
| 5 | N2-C3-C4-C5 -87°; C5-C6-N7-O8 -152° | 4.15 |